## Enthalpies of isomers, computed (gas phase, 298.15 K)

### C17H24 (±0.3 kcal/mol)

isomer: enthalpy above the lowest of these (kcal/mol)
c1ccc(C[C@H]2CCC[C@H]3CCCC[C@H]32)cc1: 2.0
c1ccc(C[C@H]2CCC[C@H]3CCCC[C@@H]32)cc1: 0.0
c1ccc(C[C@H]2CCC[C@@H]3CCCC[C@@H]32)cc1: 7.7
c1ccc(C[C@H]2CCC[C@@H]3CCCC[C@H]32)cc1: 1.3

### C8H7NO3 (±0.5 kcal/mol)

N#CCC(=O)OCc1ccco1: 33.1
C=C/C=C(/C(=O)C#N)C(=O)OC: 50.6
CC(=O)c1ccccc1[N+](=O)[O-]: 77.4
CC(=O)c1cc(C(=O)O)ccn1: 0.0

### C7H11F (±0.18 kcal/mol)

CC/C=C\C=C\CF: 1.4
CC/C=C\C=C/CF: 3.2
CC/C=C/C=C\CF: 1.7
CC/C=C/C=C/CF: 0.0

### C7H9ClN3PS (±0.2 kcal/mol)

CP(C)/C(=C/Cl)Sc1nccnn1: 0.0
CP(C)/C(=C\Cl)Sc1nccnn1: 1.1

### C10H15F3O2S (±0.3 kcal/mol)

FC(F)(F)O[C@H]1CCSC[C@H]2CCOC[C@@H]21: 5.7
FC(F)(F)O[C@H]1CCSC[C@H]2CCOC[C@H]21: 2.0
FC(F)(F)O[C@H]1CCSC[C@@H]2CCOC[C@@H]21: 4.4
FC(F)(F)O[C@H]1CCSC[C@@H]2CCOC[C@H]21: 0.0

### C12H24N4O2 (±0.8 kcal/mol)

OC[C@]1(O)CC[C@H](/N=N/[C@@H]2CCCCN2)CCN1: 16.2
C[C@H]1N[C@H](O)[C@@H](CCN)[C@]1(OCN)C(C)(C)C#N: 0.0